Bond lengths and angles of C[C@]1(OC(=O)c2cnccn2)C[C@H]2SCC[C@@]2(C(F)F)N1 (calculated, gas phase, atoms numbered as in the SMILES, hydrogens last)

bond	length (Å)
C1-C2	1.512
C2-O3	1.482
O3-C4	1.327
C4=O5	1.209
C4-C6	1.500
C6:C7	1.394
C7:N8	1.333
N8:C9	1.333
C9:C10	1.391
C10:N11	1.331
C2-C12	1.523
C12-C13	1.530
C13-S14	1.826
S14-C15	1.814
C15-C16	1.520
C16-C17	1.528
C17-C18	1.521
C18-F19	1.359
C18-F20	1.359
C17-N21	1.464
N21-C2	1.425
N11:C6	1.333
C17-C13	1.547

angle	value (degrees)
C1-C2-O3	108.0
C1-C2-C12	116.7
C1-C2-N21	112.0
O3-C2-C12	110.7
O3-C2-N21	106.5
C12-C2-N21	102.4
C2-O3-C4	120.3
O3-C4-O5	126.2
O3-C4-C6	112.0
O5-C4-C6	121.8
C4-C6-C7	118.4
C4-C6-N11	119.4
C7-C6-N11	122.2
C6-C7-N8	121.9